Bond strengths of COc1cc2cccc(O)c2[nH]1 (calculated, isolated molecules, 298.15 K, machine-learned potential, ±2 kJ/mol):

bond,radicals formed,bond dissociation enthalpy (kJ/mol)
C-H,COc1[c]c2cccc(O)c2[nH]1 + [H],504.7
C-H,COc1cc2[c]ccc(O)c2[nH]1 + [H],476.9
C-H,COc1cc2cc[c]c(O)c2[nH]1 + [H],476.5
C-H,COc1cc2c[c]cc(O)c2[nH]1 + [H],472.3
C-O,COc1cc2ccc[c]c2[nH]1 + [OH],468.2
C-O,C[O] + Oc1cccc2c[c][nH]c12,455.4
C-H,[CH2]Oc1cc2cccc(O)c2[nH]1 + [H],414.0
N-H,COC1=Cc2cccc(O)c2[N]1 + [H],337.9
O-H,COc1cc2cccc([O])c2[nH]1 + [H],335.9
C-O,[CH3] + [O]c1cc2cccc(O)c2[nH]1,205.0